Reaction energies (computed, isolated molecules, 298.15 K, ±0.02 eV):

| reaction | type | heat of reaction (eV) |
| --- | --- | --- |
| CCC#N + CN(C=O)CO → CN(CO)C(=O)CC#N + methane, C | reverse of the exchange of groups with methane | -0.187 |
| CN(C(=O)CC#N)C(O)Cl + hydrogen chloride, Cl → CN(CO)C(=O)CC#N + chlorine, ClCl | reverse of the chlorination of a saturated carbon | 1.320 |
| acetonitrile, CC#N + CC(=O)N(C)CO → CN(CO)C(=O)CC#N + methane, C | reverse of the exchange of groups with methane | 0.048 |
| CNCO + N#CCC(=O)O → CN(CO)C(=O)CC#N + water, O | reverse of the hydrolysis of the C(=O)-N bond | -0.380 |
| CN(C=O)C(=O)CC#N + hydrogen, [H][H] → CN(CO)C(=O)CC#N | reverse of the loss of hydrogen from the alcohol | -0.486 |
| N#CCC(=O)N(CO)CCl + hydrogen chloride, Cl → CN(CO)C(=O)CC#N + chlorine, ClCl | reverse of the chlorination of a saturated carbon | 1.256 |
| CN(CO)C(=O)CC(N)=O → CN(CO)C(=O)CC#N + water, O | reverse of the addition of water to the C≡N bond | 0.969 |
| CN(C=O)C(=O)CCN + hydrogen, [H][H] → CN(CO)C(=O)CCN | reverse of the loss of hydrogen from the alcohol | -0.357 |
| CNCO + NCCC(=O)O → CN(CO)C(=O)CCN + water, O | reverse of the hydrolysis of the C(=O)-N bond | -0.272 |
| CC(=O)N(C)CO + ethylamine, CCN → CN(CO)C(=O)CCN + methane, C | reverse of the exchange of groups with methane | -0.185 |
| CN(CO)C(=O)C(Cl)CN + hydrogen chloride, Cl → CN(CO)C(=O)CCN + chlorine, ClCl | reverse of the chlorination of a saturated carbon | 1.137 |
| CCCN + CN(C=O)CO → CN(CO)C(=O)CCN + methane, C | reverse of the exchange of groups with methane | -0.394 |
| CN(C(=O)CCN)C(O)Cl + hydrogen chloride, Cl → CN(CO)C(=O)CCN + chlorine, ClCl | reverse of the chlorination of a saturated carbon | 1.414 |
| chloroethane, CCCl + CN(C=O)CO → CN(CO)C(=O)CCl + methane, C | reverse of the exchange of groups with methane | -0.124 |
| CC(=O)N(C)CO + chloromethane, CCl → CN(CO)C(=O)CCl + methane, C | reverse of the exchange of groups with methane | -0.005 |
| CN(CO)C(=O)CO + hydrogen chloride, Cl → CN(CO)C(=O)CCl + water, O | reverse of the exchange of chlorine for hydroxyl | -0.035 |
| CN(CO)C(=O)C(Cl)Cl + hydrogen chloride, Cl → CN(CO)C(=O)CCl + chlorine, ClCl | reverse of the chlorination of a saturated carbon | 1.059 |
| CNCO + O=C(O)CCl → CN(CO)C(=O)CCl + water, O | reverse of the hydrolysis of the C(=O)-N bond | -0.330 |
| O=C(CCl)N(CO)CCl + hydrogen chloride, Cl → CN(CO)C(=O)CCl + chlorine, ClCl | reverse of the chlorination of a saturated carbon | 1.297 |
| CN(C=O)C(=O)CCl + hydrogen, [H][H] → CN(CO)C(=O)CCl | reverse of the loss of hydrogen from the alcohol | -0.399 |
| CN(CO)C(=O)C(N)Cl + hydrogen chloride, Cl → CN(CO)C(=O)CN + chlorine, ClCl | reverse of the chlorination of a saturated carbon | 1.396 |
| CN(C(=O)CN)C(O)Cl + hydrogen chloride, Cl → CN(CO)C(=O)CN + chlorine, ClCl | reverse of the chlorination of a saturated carbon | 1.391 |
| ethylamine, CCN + CN(C=O)CO → CN(CO)C(=O)CN + methane, C | reverse of the exchange of groups with methane | -0.348 |
| CNCO + glycine, NCC(=O)O → CN(CO)C(=O)CN + water, O | reverse of the hydrolysis of the C(=O)-N bond | -0.289 |
| CC(=O)N(C)CO + methylamine, CN → CN(CO)C(=O)CN + methane, C | reverse of the exchange of groups with methane | -0.221 |
| CN(C=O)C(=O)CN + hydrogen, [H][H] → CN(CO)C(=O)CN | reverse of the loss of hydrogen from the alcohol | -0.392 |
| ethanol, CCO + CN(C=O)CO → CN(CO)C(=O)CO + methane, C | reverse of the exchange of groups with methane | -0.367 |
| CN(CO)C(=O)C=O + hydrogen, [H][H] → CN(CO)C(=O)CO | reverse of the loss of hydrogen from the alcohol | -1.002 |
| CN(CO)C(=O)C(O)Cl + hydrogen chloride, Cl → CN(CO)C(=O)CO + chlorine, ClCl | reverse of the chlorination of a saturated carbon | 1.353 |
| CC(=O)N(C)CO + methanol, CO → CN(CO)C(=O)CO + methane, C | reverse of the exchange of groups with methane | -0.291 |
| CNCO + O=C(O)CO → CN(CO)C(=O)CO + water, O | reverse of the hydrolysis of the C(=O)-N bond | -0.333 |
| CN(C=O)C(=O)CO + hydrogen, [H][H] → CN(CO)C(=O)CO | reverse of the loss of hydrogen from the alcohol | -0.401 |
| O=C(CO)N(CO)CCl + hydrogen chloride, Cl → CN(CO)C(=O)CO + chlorine, ClCl | reverse of the chlorination of a saturated carbon | 1.262 |
| CNCO + O=C(O)CS → CN(CO)C(=O)CS + water, O | reverse of the hydrolysis of the C(=O)-N bond | -0.340 |
| CN(C=O)C(=O)CS + hydrogen, [H][H] → CN(CO)C(=O)CS | reverse of the loss of hydrogen from the alcohol | -0.410 |
| O=C(CS)N(CO)CCl + hydrogen chloride, Cl → CN(CO)C(=O)CS + chlorine, ClCl | reverse of the chlorination of a saturated carbon | 1.286 |
| CN(C(=O)CS)C(O)Cl + hydrogen chloride, Cl → CN(CO)C(=O)CS + chlorine, ClCl | reverse of the chlorination of a saturated carbon | 1.381 |
| CCS + CN(C=O)CO → CN(CO)C(=O)CS + methane, C | reverse of the exchange of groups with methane | -0.272 |
| CC(=O)N(C)CO + methanethiol, CS → CN(CO)C(=O)CS + methane, C | reverse of the exchange of groups with methane | -0.103 |